Relaxed molecules, computed positions (Å). Atoms in the order of the SMILES, hydrogens last

atom	x (Å)	y (Å)	z (Å)
C1	-0.042	2.182	1.385
C2	-0.432	0.715	1.493
C3	-0.806	0.071	0.158
C4	-1.181	-1.390	0.368
C5	-1.914	-2.032	-0.774
O6	-2.260	-1.463	-1.782
C7	0.304	0.196	-0.872
O8	1.477	-0.403	-0.356
C9	2.538	-0.331	-1.279
H10	0.101	2.616	2.373
H11	-0.816	2.759	0.876
H12	0.889	2.307	0.834
H13	-1.287	0.617	2.166
H14	0.387	0.151	1.940
H15	-1.672	0.593	-0.259
H16	-0.290	-1.990	0.575
H17	-1.823	-1.505	1.249
H18	-2.146	-3.104	-0.638
H19	0.497	1.251	-1.101
H20	0.011	-0.295	-1.805
H21	2.280	-0.835	-2.215
H22	2.792	0.709	-1.504
H23	3.397	-0.821	-0.830

Bonds of each atom but hydrogen, with their lengths:
C1: C2 1.522, H10 1.089, H11 1.091, H12 1.089
C2: C1 1.522, C3 1.529, H13 1.093, H14 1.090
C3: C2 1.529, C4 1.523, C7 1.519, H15 1.094
C4: C3 1.523, C5 1.501, H16 1.094, H17 1.096
C5: C4 1.501, O6 1.208, H18 1.105
O6: C5 1.208
C7: C3 1.519, O8 1.415, H19 1.097, H20 1.094
O8: C7 1.415, C9 1.408
C9: O8 1.408, H21 1.094, H22 1.094, H23 1.086

Double bond: C5=O6

C3 [C@H]: H15, C4, C7 anticlockwise seen from C2

SMILES: CC[C@H](CC=O)COC

atom	x (Å)	y (Å)	z (Å)
N1	-0.626	1.977	2.949
C2	0.027	2.195	2.019
C3	0.844	2.411	0.821
C4	2.157	1.620	0.931
C5	1.713	0.199	0.610
C6	0.737	0.362	-0.574
C7	-0.302	-0.725	-0.644
C8	-1.250	-0.879	0.372
C9	-2.196	-1.893	0.321
C10	-2.198	-2.766	-0.760
Cl11	-3.370	-4.039	-0.827
C12	-1.275	-2.633	-1.786
C13	-0.333	-1.611	-1.718
C14	0.156	1.797	-0.419
H15	1.005	3.482	0.716
H16	2.843	1.990	0.167
H17	2.634	1.723	1.903
H18	2.538	-0.470	0.372
H19	1.183	-0.220	1.467
H20	1.316	0.327	-1.498
H21	-1.254	-0.205	1.219
H22	-2.924	-2.011	1.109
H23	-1.292	-3.319	-2.620
H24	0.390	-1.505	-2.517
H25	0.402	2.398	-1.294
H26	-0.927	1.792	-0.319

Bonds of each atom but hydrogen, with their lengths:
N1: C2 1.157
C2: N1 1.157, C3 1.466
C3: C2 1.466, C4 1.537, C14 1.545, H15 1.088
C4: C3 1.537, C5 1.523, H16 1.091, H17 1.088
C5: C4 1.523, C6 1.543, H18 1.088, H19 1.091
C6: C5 1.543, C7 1.505, C14 1.556, H20 1.091
C7: C6 1.505, C8 1.398, C13 1.393
C8: C7 1.398, C9 1.388, H21 1.082
C9: C8 1.388, C10 1.389, H22 1.079
C10: C9 1.389, Cl11 1.732, C12 1.386
Cl11: C10 1.732
C12: C10 1.386, C13 1.392, H23 1.080
C13: C7 1.393, C12 1.392, H24 1.083
C14: C3 1.545, C6 1.556, H25 1.090, H26 1.088

Triple bond: N1#C2
Aromatic bonds: C7:C8, C7:C13, C8:C9, C9:C10, C10:C12, C12:C13

C6 [C@@H]: H20, C7, C14 clockwise seen from C5

SMILES: N#C[C@H]1CC[C@@H](c2ccc(Cl)cc2)C1

atom	x (Å)	y (Å)	z (Å)
N1	0.111	-3.700	0.258
N2	0.229	-2.575	0.337
N3	0.478	-1.373	0.447
C4	-0.700	-0.499	0.275
C5	-0.239	0.936	0.411
C6	0.726	1.328	-0.674
F7	1.084	2.630	-0.515
F8	0.117	1.228	-1.889
H9	-1.148	-0.663	-0.707
H10	-1.446	-0.725	1.040
H11	-1.094	1.609	0.352
H12	0.252	1.082	1.372
H13	1.631	0.725	-0.706

Bonds of each atom but hydrogen, with their lengths:
N1: N2 1.134
N2: N1 1.134, N3 1.232
N3: N2 1.232, C4 1.477
C4: N3 1.477, C5 1.513, H9 1.092, H10 1.092
C5: C4 1.513, C6 1.504, H11 1.090, H12 1.089
C6: C5 1.504, F7 1.360, F8 1.363, H13 1.088
F7: C6 1.360
F8: C6 1.363

Double bonds: N1=N2, N2=N3

SMILES: [N-]=[N+]=NCCC(F)F

atom	x (Å)	y (Å)	z (Å)
O1	1.171	1.649	-2.852
C2	1.432	1.640	-1.686
C3	2.775	1.264	-1.108
C4	3.030	-0.201	-1.333
C5	3.806	-0.983	-0.376
O6	2.378	-1.085	-0.417
O7	0.562	1.911	-0.675
N8	-0.718	2.317	-1.158
C9	-1.596	2.130	-0.252
C10	-1.431	1.517	1.108
C11	-1.798	0.051	1.053
C12	-0.844	-0.896	0.680
C13	-1.189	-2.238	0.581
C14	-2.491	-2.649	0.853
C15	-3.445	-1.711	1.229
C16	-3.099	-0.367	1.327
H17	3.530	1.847	-1.636
H18	2.818	1.489	-0.045
H19	2.989	-0.528	-2.365
H20	4.335	-1.866	-0.710
H21	4.200	-0.494	0.505
H22	-2.588	2.432	-0.572
H23	-0.407	1.638	1.448
H24	-2.093	2.036	1.800
H25	0.171	-0.589	0.464
H26	-0.439	-2.959	0.293
H27	-2.758	-3.694	0.775
H28	-4.457	-2.023	1.446
H29	-3.843	0.360	1.624

Bonds of each atom but hydrogen, with their lengths:
O1: C2 1.195
C2: O1 1.195, C3 1.510, O7 1.361
C3: C2 1.510, C4 1.504, H17 1.090, H18 1.087
C4: C3 1.504, C5 1.459, O6 1.430, H19 1.083
C5: C4 1.459, O6 1.432, H20 1.082, H21 1.082
O6: C4 1.430, C5 1.432
O7: C2 1.361, N8 1.427
N8: O7 1.427, C9 1.275
C9: N8 1.275, C10 1.501, H22 1.085
C10: C9 1.501, C11 1.512, H23 1.086, H24 1.089
C11: C10 1.512, C12 1.395, C16 1.394
C12: C11 1.395, C13 1.389, H25 1.082
C13: C12 1.389, C14 1.392, H26 1.079
C14: C13 1.392, C15 1.390, H27 1.081
C15: C14 1.390, C16 1.391, H28 1.081
C16: C11 1.394, C15 1.391, H29 1.082

Double bonds: O1=C2, N8=C9
Aromatic bonds: C11:C12, C11:C16, C12:C13, C13:C14, C14:C15, C15:C16

N8=C9 Z: O7 and C10 on the same side

SMILES: O=C(C[C@H]1CO1)O/N=C\Cc1ccccc1

atom	x (Å)	y (Å)	z (Å)
C1	-2.275	-0.146	-1.906
C2	-0.805	0.120	-1.594
C3	0.053	-0.793	-2.476
C4	-0.497	1.583	-1.929
C5	-0.473	-0.142	-0.129
C6	-1.421	-0.578	0.797
C7	-1.076	-0.812	2.126
C8	0.224	-0.602	2.562
C9	1.186	-0.161	1.652
C10	2.610	0.090	2.034
N11	2.842	0.297	3.365
O12	3.510	0.090	1.216
C13	0.834	0.053	0.324
H14	-2.462	0.060	-2.960
H15	-2.546	-1.186	-1.716
H16	-2.934	0.495	-1.319
H17	1.115	-0.594	-2.340
H18	-0.190	-0.631	-3.527
H19	-0.127	-1.841	-2.239
H20	0.556	1.815	-1.771
H21	-0.735	1.784	-2.974
H22	-1.088	2.256	-1.307
H23	-2.442	-0.747	0.491
H24	-1.825	-1.167	2.818
H25	0.489	-0.813	3.588
H26	2.092	0.598	3.959
H27	3.769	0.600	3.605
H28	1.616	0.373	-0.350

Bonds of each atom but hydrogen, with their lengths:
C1: C2 1.526, H14 1.090, H15 1.091, H16 1.091
C2: C1 1.526, C3 1.532, C4 1.532, C5 1.525
C3: C2 1.532, H17 1.089, H18 1.091, H19 1.089
C4: C2 1.532, H20 1.090, H21 1.090, H22 1.090
C5: C2 1.525, C6 1.395, C13 1.397
C6: C5 1.395, C7 1.393, H23 1.079
C7: C6 1.393, C8 1.387, H24 1.080
C8: C7 1.387, C9 1.396, H25 1.080
C9: C8 1.396, C10 1.496, C13 1.390
C10: C9 1.496, N11 1.367, O12 1.216
N11: C10 1.367, H26 1.003, H27 1.004
O12: C10 1.216
C13: C5 1.397, C9 1.390, H28 1.081

Double bond: C10=O12
Aromatic bonds: C5:C6, C5:C13, C6:C7, C7:C8, C8:C9, C9:C13

SMILES: CC(C)(C)c1cccc(C(N)=O)c1

atom	x (Å)	y (Å)	z (Å)
C1	1.841	1.872	-0.173
C2	1.642	0.586	0.107
C3	0.707	-0.288	-0.669
N4	-0.235	-0.929	0.236
C5	-1.472	-0.722	0.031
C6	-2.453	-1.363	0.942
O7	-3.647	-1.226	0.810
H8	1.317	2.358	-0.985
H9	2.534	2.470	0.399
H10	2.165	0.114	0.929
H11	0.205	0.291	-1.452
H12	1.275	-1.092	-1.144
H13	-1.871	-0.101	-0.775
H14	-2.009	-1.971	1.745

Bonds of each atom but hydrogen, with their lengths:
C1: C2 1.331, H8 1.082, H9 1.079
C2: C1 1.331, C3 1.497, H10 1.083
C3: C2 1.497, N4 1.455, H11 1.096, H12 1.093
N4: C3 1.455, C5 1.271
C5: N4 1.271, C6 1.484, H13 1.093
C6: C5 1.484, O7 1.209, H14 1.101
O7: C6 1.209

Double bonds: C1=C2, N4=C5, C6=O7

N4=C5 E: C3 and C6 on opposite sides

SMILES: C=CC/N=C/C=O